## Calculated heats of reaction (isolated molecules, 298.15 K, ±0.03 eV)

reaction	type	heat of reaction (eV)	ΔG (eV)
CC(=O)OCC(C)(C)Cc1ccccc1 + water, O -> acetic acid, CC(=O)O + CC(C)(CO)Cc1ccccc1	hydrolysis of the C(=O)-O bond	0.193	0.121
CC(=O)OCC(C)(C)Cc1ccccc1 + nitric acid, O[N+](=O)[O-] -> CC(=O)OCC(C)(C)Cc1cccc([N+](=O)[O-])c1 + water, O	nitration of the aromatic ring with nitric acid	-1.342	-1.269
CC(=O)OCC(C)(C)Cc1ccccc1 + chlorine, ClCl -> CC(=O)OC(Cl)C(C)(C)Cc1ccccc1 + hydrogen chloride, Cl	chlorination of a saturated carbon	-1.307	-1.259
CC(=O)OCC(C)(C)Cc1ccccc1 + methane, C -> ethane, CC + CC(C)(COC=O)Cc1ccccc1	exchange of groups with methane	0.432	0.421
CC(=O)OCC(C)(C)Cc1ccccc1 + chlorine, ClCl -> CC(=O)OCC(C)(C)C(Cl)c1ccccc1 + hydrogen chloride, Cl	chlorination of a saturated carbon	-1.241	-1.201
CC(=O)OCC(C)(C)Cc1ccccc1 + nitric acid, O[N+](=O)[O-] -> CC(=O)OCC(C)(C)Cc1ccc([N+](=O)[O-])cc1 + water, O	nitration of the aromatic ring with nitric acid	-1.341	-1.273
CC(=O)OCC(C)(C)Cc1ccccc1 + chlorine, ClCl -> CC(=O)OCC(C)(C)Cc1ccccc1Cl + hydrogen chloride, Cl	chlorination of the aromatic ring	-1.266	-1.223
CC(=O)OCC(C)(C)Cc1ccccc1 + methane, C -> CC(C)(C)Cc1ccccc1 + methyl acetate, COC(C)=O	exchange of groups with methane	0.256	0.138
CC(=O)OCC(C)(C)Cl + water, O -> acetic acid, CC(=O)O + CC(C)(Cl)CO	hydrolysis of the C(=O)-O bond	0.084	0.040
CC(=O)OCC(C)(C)Cl + water, O -> CC(=O)OCC(C)(C)O + hydrogen chloride, Cl	exchange of chlorine for hydroxyl	0.134	0.178
CC(=O)OCC(C)(C)Cl + methane, C -> CC(C)Cl + ethyl acetate, CCOC(C)=O	exchange of groups with methane	0.204	0.089
CC(=O)OCC(C)(C)Cl + methane, C -> ethane, CC + CC(C)(Cl)COC=O	exchange of groups with methane	0.435	0.428
CC(=O)OCC(C)(C)Cl + chlorine, ClCl -> CC(=O)OC(Cl)C(C)(C)Cl + hydrogen chloride, Cl	chlorination of a saturated carbon	-1.279	-1.233
CC(=O)OCC(C)(C)Cl + chlorine, ClCl -> CC(C)(Cl)COC(=O)CCl + hydrogen chloride, Cl	chlorination of a saturated carbon	-0.989	-0.943
CC(=O)OCC(C)(C)Cl -> CC(=O)OC=C(C)C + hydrogen chloride, Cl	loss of hydrogen chloride	0.662	0.167
CC(=O)OCC(C)(C)Cl -> C=C(C)COC(C)=O + hydrogen chloride, Cl	loss of hydrogen chloride	0.777	0.287
CC(=O)OCC(C)(C)F + methane, C -> CC(C)(C)F + methyl acetate, COC(C)=O	exchange of groups with methane	0.142	0.066
CC(=O)OCC(C)(C)F + chlorine, ClCl -> CC(=O)OC(Cl)C(C)(C)F + hydrogen chloride, Cl	chlorination of a saturated carbon	-1.284	-1.255
CC(=O)OCC(C)(C)F + water, O -> acetic acid, CC(=O)O + CC(C)(F)CO	hydrolysis of the C(=O)-O bond	0.092	0.034
CC(=O)OCC(C)(C)F + methane, C -> ethane, CC + CC(=O)OCC(C)F	exchange of groups with methane	0.322	0.264
CC(=O)OCC(C)(C)F + chlorine, ClCl -> CC(=O)OCC(C)(F)CCl + hydrogen chloride, Cl	chlorination of a saturated carbon	-1.167	-1.141